Tautomers, calculated (gas phase, 298.15 K, ±1.7 to 4 kJ/mol)

| tautomer A | tautomer B | ΔH (A to B) (kJ/mol) | ΔG (A to B) (kJ/mol) |
| --- | --- | --- | --- |
| CC(=O)N=c1nccc(C(=O)OCF)[nH]1 | CC(=O)Nc1nccc(C(=O)OCF)n1 | -49 | -49 |
| C=C(O)N=c1nccc(C(=O)OCF)[nH]1 | CC(=O)Nc1nccc(C(=O)OCF)n1 | -138 | -139 |
| C=C(O)Nc1nccc(C(=O)OCF)n1 | CC(=O)Nc1nccc(C(=O)OCF)n1 | -73 | -75 |
| CC(=O)N=c1nc(C(=O)OCF)cc[nH]1 | CC(=O)Nc1nccc(C(=O)OCF)n1 | -51 | -51 |
| CC(=O)N=c1nccc(C=CBr)[nH]1 | CC(=O)Nc1nccc(C=CBr)n1 | -50 | -49 |
| C=C(O)N=c1nccc(C=CBr)[nH]1 | CC(=O)Nc1nccc(C=CBr)n1 | -152 | -153 |
| CC(O)=Nc1nccc(C=CBr)n1 | CC(=O)Nc1nccc(C=CBr)n1 | -32 | -33 |
| C=C(O)Nc1nccc(C=CBr)n1 | CC(=O)Nc1nccc(C=CBr)n1 | -74 | -75 |
| C=C(O)Nc1nc[nH]n1 | CC(=O)Nc1ncn[nH]1 | -106 | -107 |
| CC(=O)Nc1nc[nH]n1 | CC(=O)Nc1ncn[nH]1 | -20 | -20 |
| CC(O)=Nc1nc[nH]n1 | CC(=O)Nc1ncn[nH]1 | -40 | -43 |
| C=C(O)Nc1ncnc2ccccc12 | CC(=O)Nc1ncnc2ccccc12 | -69 | -71 |
| CC(=O)N=c1nc[nH]c2ccccc12 | CC(=O)Nc1ncnc2ccccc12 | -51 | -48 |
| CC(=O)N=c1[nH]cnc2ccccc12 | CC(=O)Nc1ncnc2ccccc12 | 1 | 1 |
| CC(O)=Nc1ncnc2ccccc12 | CC(=O)Nc1ncnc2ccccc12 | -7 | -8 |
| CC(=O)N=c1[nH]cnc2c1C=C1CC(OC(F)(F)F)CC=C1N2 | CC(=O)Nc1ncnc2nc3c(cc12)CC(OC(F)(F)F)CC3 | -29 | -30 |
| C=C(O)N=c1nc[nH]c2nc3c(cc12)CC(OC(F)(F)F)CC3 | CC(=O)Nc1ncnc2nc3c(cc12)CC(OC(F)(F)F)CC3 | -80 | -84 |
| CC(=O)NC1=c2cc3c(nc2NC=N1)=CCC(OC(F)(F)F)C3 | CC(=O)Nc1ncnc2nc3c(cc12)CC(OC(F)(F)F)CC3 | -60 | -59 |
| CC(=O)N=c1ncnc2[nH]c3c(cc1-2)CC(OC(F)(F)F)CC3 | CC(=O)Nc1ncnc2nc3c(cc12)CC(OC(F)(F)F)CC3 | -73 | -74 |
| CC(=O)N=c1nco[nH]1 | CC(=O)Nc1ncon1 | -76 | -76 |
| C=C(O)Nc1ncon1 | CC(=O)Nc1ncon1 | -87 | -87 |
| C=C(O)N=c1nco[nH]1 | CC(=O)Nc1ncon1 | -168 | -170 |
| CC(O)=Nc1ncon1 | CC(=O)Nc1ncon1 | -26 | -28 |
| C=C(O)Nc1ncsc1S(=O)(=O)NC12CCNCC1NCN2 | CC(=O)Nc1ncsc1S(=O)(=O)NC12CCNCC1NCN2 | -93 | -93 |
| CC(O)=Nc1ncsc1S(=O)(=O)NC12CCNCC1NCN2 | CC(=O)Nc1ncsc1S(=O)(=O)NC12CCNCC1NCN2 | -19 | -19 |
| C=C(O)Nc1ncsn1 | CC(=O)Nc1ncsn1 | -83 | -84 |
| C=C(O)N=c1ncs[nH]1 | CC(=O)Nc1ncsn1 | -170 | -171 |
| CC(O)=Nc1ncsn1 | CC(=O)Nc1ncsn1 | -28 | -30 |
| CC(=O)N=c1ncs[nH]1 | CC(=O)Nc1ncsn1 | -66 | -66 |
| CC(=O)N=c1[nH][nH]nc1C(F)F | CC(=O)Nc1nn[nH]c1C(F)F | -89 | -89 |
| CC(=O)Nc1n[nH]nc1C(F)F | CC(=O)Nc1nn[nH]c1C(F)F | 4 | 4 |
| CC(O)=Nc1nn[nH]c1C(F)F | CC(=O)Nc1nn[nH]c1C(F)F | -22 | -24 |
| C=C(O)Nc1[nH]nnc1C(F)F | CC(=O)Nc1nn[nH]c1C(F)F | -103 | -103 |
| C=C(O)N=c1nn[nH][nH]1 | CC(=O)Nc1nn[nH]n1 | -206 | -208 |
| CC(=O)N=c1[nH]nn[nH]1 | CC(=O)Nc1nn[nH]n1 | -16 | -17 |
| C=C(O)N=c1[nH]nn[nH]1 | CC(=O)Nc1nn[nH]n1 | -120 | -121 |
| CC(O)=Nc1nn[nH]n1 | CC(=O)Nc1nn[nH]n1 | -18 | -20 |
| CC(O)=Nc1nncc(B(O)O)n1 | CC(=O)Nc1nncc(B(O)O)n1 | -18 | -22 |
| C=C(O)Nc1nncc(B(O)O)n1 | CC(=O)Nc1nncc(B(O)O)n1 | -78 | -82 |
| CC(=O)N=c1nncc(B(O)O)[nH]1 | CC(=O)Nc1nncc(B(O)O)n1 | -67 | -69 |
| C=C(O)N=c1nc(B(O)O)cn[nH]1 | CC(=O)Nc1nncc(B(O)O)n1 | -118 | -122 |
| C=C(O)Nc1nnco1 | CC(=O)Nc1nnco1 | -82 | -83 |
| CC(O)=Nc1nnco1 | CC(=O)Nc1nnco1 | -28 | -29 |
| C=C(O)N=c1[nH]nco1 | CC(=O)Nc1nnco1 | -102 | -103 |
| CC(=O)N=c1[nH]nco1 | CC(=O)Nc1nnco1 | -3 | -5 |